Proton affinities, calculated (isolated molecules, 298.15 K, ±0.02 eV)

COC(=O)C1CC(C(C)C)CCC1=O

| ion formed | atom | proton affinity (eV) |
| --- | --- | --- |
| COC(=O)C1CC(C(C)C)CCC1=[OH+] | O | 9.311 |
| COC(=[OH+])C1CC(C(C)C)CCC1=O | O | 9.308 |

CN(C)c1ccc(C(=O)O)cc1O

| ion formed | atom | proton affinity (eV) |
| --- | --- | --- |
| C[NH+](C)c1ccc(C(=O)O)cc1O | N | 9.694 |
| CN(C)c1ccc(C(O)=[OH+])cc1O | O | 9.033 |

CS(=O)(=O)CC(=O)CN[N+](=O)[O-]

| ion formed | atom | proton affinity (eV) |
| --- | --- | --- |
| CS(=O)(=[OH+])CC(=O)CN[N+](=O)[O-] | O | 8.460 |
| CS(=O)(=O)CC(=[OH+])CN[N+](=O)[O-] | O | 8.421 |
| CS(=O)(=O)CC(=O)C[NH2+][N+](=O)[O-] | N | 8.252 |

COCC(C)(C)C(C)=O

| ion formed | atom | proton affinity (eV) |
| --- | --- | --- |
| COCC(C)(C)C(C)=[OH+] | O | 9.295 |

OC1COC(C2CC2)C1

| ion formed | atom | proton affinity (eV) |
| --- | --- | --- |
| OC1C[OH+]C(C2CC2)C1 | O | 8.889 |
| [OH2+]C1COC(C2CC2)C1 | O | 8.360 |

C=CC1CC(O)CO1

| ion formed | atom | proton affinity (eV) |
| --- | --- | --- |
| C=CC1CC(O)C[OH+]1 | O | 8.739 |
| C=CC1CC([OH2+])CO1 | O | 8.394 |

CCc1nc(C#N)ccc1S(=O)(=O)C1CCCC1

| ion formed | atom | proton affinity (eV) |
| --- | --- | --- |
| CCc1[nH+]c(C#N)ccc1S(=O)(=O)C1CCCC1 | N | 9.165 |
| CCc1nc(C#N)ccc1S(=O)(=[OH+])C1CCCC1 | O | 8.434 |
| CCc1nc(C#[NH+])ccc1S(=O)(=O)C1CCCC1 | N | 8.234 |

COc1ccc(CC(C(C)=O)C(=O)O)cc1

| ion formed | atom | proton affinity (eV) |
| --- | --- | --- |
| COc1ccc(CC(C(=O)O)C(C)=[OH+])cc1 | O | 9.110 |
| COc1ccc(CC(C(C)=O)C(O)=[OH+])cc1 | O | 9.100 |
| C[OH+]c1ccc(CC(C(C)=O)C(=O)O)cc1 | O | 8.221 |

NC(Cc1ccccc1)C(=O)NCCO

| ion formed | atom | proton affinity (eV) |
| --- | --- | --- |
| [NH3+]C(Cc1ccccc1)C(=O)NCCO | N | 9.889 |
| NC(Cc1ccccc1)C(=[OH+])NCCO | O | 9.871 |